**Geometry and vibrations, computed (isolated molecules, Å, at the energy minimum)**

O[C@@H]1CCC=C[C@@H]1S, C6H10OS

18
O[C@@H]1CCC=C[C@@H]1S C6H10OS
H -2.11 1.00 -0.23
H 0.44 2.47 -0.94
C -0.15 0.64 -1.00
H -0.08 -2.57 1.21
C -1.17 0.55 0.11
H 1.47 1.14 1.63
H -0.46 -0.02 -1.82
C 1.22 0.13 -0.52
C -1.37 -0.90 0.53
H -1.98 -1.42 -0.21
H -0.83 1.15 0.96
S 2.12 1.36 0.48
H -1.94 -0.95 1.47
H 1.87 0.01 -1.39
H 2.01 -1.73 0.38
C 1.09 -1.17 0.22
O -0.06 1.93 -1.57
C -0.07 -1.62 0.69

Vibrational wavenumbers, cm⁻¹: 107, 192, 230, 246, 269, 365, 431, 454, 464, 490, 584, 642, 721, 746, 853, 890, 926, 984, 992, 996, 1053, 1071, 1118, 1129, 1160, 1218, 1247, 1269, 1298, 1322, 1344, 1374, 1403, 1422, 1439, 1485, 1502, 1694, 2703, 3021, 3031, 3043, 3068, 3072, 3104, 3161, 3184, 3746
Zero-point energy: 396 kJ/mol
Entropy at 298.15 K (vibrations below 60 cm^-1 counted as 60): 363.6 J/(mol K)
Rotational constants (GHz): 2.318, 1.604, 1.138

O[C@@H]1CCC=C[C@H]1S, C6H10OS

18
O[C@@H]1CCC=C[C@H]1S C6H10OS
H -1.03 0.68 -1.59
H -1.80 -1.97 1.03
C 0.78 0.50 -0.49
H -1.72 -1.65 -1.43
C -1.18 -1.21 0.58
C -0.24 -0.07 -1.44
H -0.48 1.82 0.62
H 1.89 0.27 2.23
O 1.42 1.60 -1.11
C -0.83 -1.35 -0.87
C -0.78 -0.18 1.34
H -1.08 -0.11 2.38
H -0.12 -2.18 -0.98
H 1.52 -0.28 -0.25
S 1.32 1.47 2.05
H 2.00 1.99 -0.46
C 0.10 0.91 0.81
H 0.23 -0.25 -2.41

Vibrational wavenumbers, cm⁻¹: 98, 195, 213, 267, 273, 349, 411, 430, 454, 493, 532, 663, 741, 746, 864, 900, 933, 974, 990, 1012, 1058, 1090, 1100, 1128, 1176, 1222, 1252, 1273, 1280, 1303, 1350, 1376, 1392, 1419, 1439, 1485, 1503, 1691, 2689, 2971, 3023, 3038, 3046, 3073, 3106, 3162, 3185, 3780
Zero-point energy: 396 kJ/mol
Entropy at 298.15 K (vibrations below 60 cm^-1 counted as 60): 365.8 J/(mol K)
Rotational constants (GHz): 2.557, 1.459, 0.989